Calculated electron affinities of radicals (gas phase, 298.15 K, from a machine-learned potential, ±0.02 eV)

radical	anion	electron affinity (eV)
C#CN1CC[CH]C1=O	C#CN1CC[CH-]C1=O	1.838
C#CN1CC(CC)[CH]C1=O	C#CN1CC(CC)[CH-]C1=O	1.912
C#CN1CC(C2CC2)[CH]C1=O	C#CN1CC(C2CC2)[CH-]C1=O	2.002
C#CN1CC(Cc2ccccc2)[CH]C1=O	C#CN1CC(Cc2ccccc2)[CH-]C1=O	2.015
C#CN1C[C](C(N)=O)CC1=O	C#CN1C[C-](C(N)=O)CC1=O	2.024
C#CN1CC(C=C)[CH]C1=O	C#CN1CC(C=C)[CH-]C1=O	2.050
C#CN1CC(N(C)C)[CH]C1=O	C#CN1CC(N(C)C)[CH-]C1=O	2.165
C#CN1CC(OC([CH2])=O)CC1=O	C#CN1CC(OC([CH2-])=O)CC1=O	2.268
C#CN1CC(C(N)=O)[CH]C1=O	C#CN1CC(C(N)=O)[CH-]C1=O	2.418
C#CN1CC(O)[CH]C1=O	C#CN1CC(O)[CH-]C1=O	2.440
C=CC1[CH]C(=O)N(C#N)C1	C=CC1[CH-]C(=O)N(C#N)C1	2.491
C#CN1CC(OC(C)=O)[CH]C1=O	C#CN1CC(OC(C)=O)[CH-]C1=O	2.501
C#CN1CC(F)[CH]C1=O	C#CN1CC(F)[CH-]C1=O	2.579
[C]#CN1CC(CC)CC1=O	[C-]#CN1CC(CC)CC1=O	2.757
[C]#CN1CC(C2CC2)CC1=O	[C-]#CN1CC(C2CC2)CC1=O	2.761
C#CN1CC([O])CC1=O	C#CN1CC([O-])CC1=O	2.769
[C]#CN1CCCC1=O	[C-]#CN1CCCC1=O	2.770
[C]#CN1CC(N(C)C)CC1=O	[C-]#CN1CC(N(C)C)CC1=O	2.803
[C]#CN1CC(Cc2ccccc2)CC1=O	[C-]#CN1CC(Cc2ccccc2)CC1=O	2.814
[C]#CN1CC(C=C)CC1=O	[C-]#CN1CC(C=C)CC1=O	2.821
[C]#CN1CC(OC(C)=O)CC1=O	[C-]#CN1CC(OC(C)=O)CC1=O	2.918
[C]#CN1CC(O)CC1=O	[C-]#CN1CC(O)CC1=O	2.938
[C]#CN1CC(F)CC1=O	[C-]#CN1CC(F)CC1=O	2.954
[C]#CN1CC(Cl)CC1=O	[C-]#CN1CC(Cl)CC1=O	3.032
[C]#CN1CC(C(N)=O)CC1=O	[C-]#CN1CC(C(N)=O)CC1=O	3.121
C#CN1CC(C([NH])=O)CC1=O	C#CN1CC(C([NH-])=O)CC1=O	3.510